# Computed enthalpies of isomers (gas phase, 298.15 K)

## C8H14OSi (±0.2 kcal/mol)

isomer: enthalpy above the lowest of these (kcal/mol)
C#CC/C(O)=C\[Si](C)(C)C: 1.4
C#CC/C(O)=C/[Si](C)(C)C: 0.0

## C10H16F4N4O3S2 (±0.3 kcal/mol)

CN1CC[C@](NO)([C@H](F)[C@@]2(C(F)(F)F)CNCS2)S[C@H]1[N+](=O)[O-]: 6.4
CN1CC[C@](NO)([C@H](F)[C@]2(C(F)(F)F)CNCS2)S[C@@H]1[N+](=O)[O-]: 2.5
CN1CC[C@](NO)([C@H](F)[C@@]2(C(F)(F)F)CNCS2)S[C@@H]1[N+](=O)[O-]: 1.9
CN1CC[C@](NO)([C@H](F)[C@]2(C(F)(F)F)CNCS2)S[C@H]1[N+](=O)[O-]: 0.0

## C6H14O2S (±0.19 kcal/mol)

CC[C@H](O)[C@@H](O)CSC: 0.4
CC[C@H](O)[C@H](O)CSC: 0.0

## C13H13N5O (±0.8 kcal/mol)

C#CN(c1cc2c(OC)cnnc2cc1N)[C@H]1CN1: 11.9
NC#CO[C@H](Cc1c[nH]nn1)/N=C/c1ccccc1: 0.0